Bonds broken and formed (calculated, isolated molecules, 298.15 K, bond dissociation enthalpies in kcal/mol, ±0.6 kcal/mol)

O=C1OC(CO)CC1c1ccccc1 + hydrogen chloride (Cl) → O=C1OC(CO)CC1Cl + benzene (c1ccccc1)
Broken: C-C in O=C1OC(CO)CC1c1ccccc1 96.4, Cl-H in hydrogen chloride (Cl) 103.0
Formed: C-Cl in O=C1OC(CO)CC1Cl 75.7, C-H in benzene (c1ccccc1) 112.6
ΔH = 199.4 - 188.3 = 11.1 kcal/mol

O=C1OC(Cc2ccccc2)CC1Br + ammonia (N) → aniline (Nc1ccccc1) + CC1CC(Br)C(=O)O1
Broken: C-C in O=C1OC(Cc2ccccc2)CC1Br 104.6, N-H in ammonia (N) 107.2
Formed: C-N in aniline (Nc1ccccc1) 103.9, C-H in CC1CC(Br)C(=O)O1 103.2
ΔH = 211.8 - 207.1 = 4.7 kcal/mol